**Computed conformers (gas phase, atoms numbered as in the SMILES, hydrogens last, machine-learned potential, ±0.1 kcal/mol)**

CC#C[C@H]1CC[C@H]1Oc1ccccc1

conformer: shape | energy above the lowest (kcal/mol)
1: C6-C7-O8-C9 176°; C7-O8-C9-C10 -179° | 0.00
2: C6-C7-O8-C9 -175°; C7-O8-C9-C10 174° | 0.89
3: C6-C7-O8-C9 -74°; C7-O8-C9-C10 179° | 1.13
4: C6-C7-O8-C9 -75°; C7-O8-C9-C10 0° | 1.13

CC#C[C@H]1CC[C@@H]1Oc1ccccc1

1: C6-C7-O8-C9 173°; C7-O8-C9-C10 9° | 0.00
2: C6-C7-O8-C9 77°; C7-O8-C9-C10 177° | 0.65
3: C6-C7-O8-C9 80°; C7-O8-C9-C10 -3° | 0.66
4: C6-C7-O8-C9 -172°; C7-O8-C9-C10 -1° | 1.62

O=S(=O)(NC1CCCCC1)c1ccccc1

1: O1-S2-N4-C5 53°; S2-N4-C5-C6 -134°; O1-S2-C11-C12 163°; N4 on C5 equatorial | 0.00
2: O1-S2-N4-C5 50°; S2-N4-C5-C6 -96°; O1-S2-C11-C12 -15°; N4 on C5 equatorial | 0.29
3: O1-S2-N4-C5 29°; S2-N4-C5-C6 149°; O1-S2-C11-C12 171°; N4 on C5 equatorial | 0.71
4: O1-S2-N4-C5 176°; S2-N4-C5-C6 -143°; O1-S2-C11-C12 -34°; N4 on C5 axial | 1.01